# Geometry and vibrations, computed (isolated molecules, Å, at the energy minimum)

## NCNC(=O)[C@@H](N)C(N)=O, C4H10N4O2

20
C4H10N4O2
N 2.8101 -0.0996 -1.2248
C 1.9378 -1.2385 -1.0929
N 0.7902 -1.0597 -0.2117
C -0.2170 -0.2483 -0.5454
O -0.2670 0.3819 -1.6009
C -1.3394 -0.1466 0.4927
N -1.1389 -1.0293 1.6257
C -1.4822 1.3059 0.9870
N -1.5748 2.2323 0.0141
O -1.5485 1.5476 2.1786
H 3.1590 0.1939 -0.3230
H 2.2940 0.6729 -1.6243
H 1.5626 -1.4889 -2.0824
H 2.5021 -2.0848 -0.7096
H 0.7126 -1.4984 0.6945
H -2.2547 -0.3706 -0.0610
H -1.2550 -0.4732 2.4677
H -1.8322 -1.7617 1.6404
H -1.2900 1.9684 -0.9186
H -1.5688 3.1965 0.2940

Vibrational wavenumbers, cm⁻¹: 50, 60, 84, 114, 191, 257, 276, 303, 341, 379, 417, 451, 493, 536, 573, 624, 658, 696, 712, 779, 847, 882, 892, 954, 978, 1076, 1136, 1141, 1152, 1200, 1248, 1284, 1304, 1348, 1404, 1405, 1415, 1493, 1563, 1622, 1653, 1670, 1716, 1772, 3048, 3084, 3138, 3475, 3515, 3519, 3568, 3600, 3603, 3693
Zero-point energy: 4.550 eV
Entropy at 298.15 K (vibrations below 60 cm^-1 counted as 60): 426.5 J/(mol K)
Rotational constants (GHz): 2.229, 0.831, 0.722

## NCNC(=O)[C@@H](N)C1CC1, C6H13N3O

23
C6H13N3O
N 0.9055 -2.9751 -1.4543
C -0.3591 -2.8887 -0.7648
N -0.5636 -1.6880 0.0324
C -0.6853 -0.4829 -0.5605
O -0.6873 -0.3292 -1.7738
C -0.7651 0.7088 0.3880
N -1.2304 0.3019 1.7139
C 0.6043 1.3235 0.5183
C 0.7053 2.7990 0.7993
C 1.0965 2.2510 -0.5464
H 0.9762 -2.2032 -2.1046
H 1.6738 -2.8985 -0.8019
H -0.4668 -3.7398 -0.0968
H -1.1464 -2.9324 -1.5139
H -0.5532 -1.6995 1.0394
H -1.4192 1.4342 -0.1065
H -2.2301 0.1468 1.7137
H -1.0412 1.0426 2.3763
H 1.3348 0.6832 0.9965
H -0.2191 3.3557 0.8611
H 1.4883 3.1396 1.4588
H 0.4362 2.4310 -1.3808
H 2.1460 2.2201 -0.7934

Vibrational wavenumbers, cm⁻¹: 47, 65, 76, 112, 171, 209, 256, 288, 300, 327, 380, 414, 494, 547, 593, 692, 738, 781, 827, 844, 861, 885, 922, 958, 965, 982, 1052, 1068, 1078, 1103, 1126, 1137, 1140, 1201, 1223, 1238, 1269, 1298, 1326, 1351, 1403, 1415, 1434, 1476, 1491, 1519, 1552, 1654, 1669, 1734, 3018, 3081, 3134, 3141, 3155, 3159, 3230, 3249, 3502, 3508, 3589, 3595, 3609
Zero-point energy: 5.496 eV
Entropy at 298.15 K (vibrations below 60 cm^-1 counted as 60): 432.7 J/(mol K)
Rotational constants (GHz): 2.302, 0.790, 0.690

## NCNC(=O)[C@@H](N)Cc1ccccc1, C10H15N3O

29
C10H15N3O
N -2.1930 -0.3085 2.6229
C -3.0053 -0.4597 1.4401
N -2.3074 -0.2850 0.1743
C -1.3902 -1.1786 -0.2326
O -1.0961 -2.1771 0.4142
C -0.7286 -0.8843 -1.5805
N -1.0831 0.4471 -2.0657
C 0.7830 -1.1616 -1.4890
C 1.4957 -0.1634 -0.6178
C 1.5455 -0.3320 0.7689
C 2.1600 0.6182 1.5761
C 2.7342 1.7542 1.0128
C 2.6977 1.9295 -0.3650
C 2.0841 0.9749 -1.1714
H -1.4745 -1.0207 2.6158
H -1.7289 0.5901 2.6217
H -3.4325 -1.4601 1.4577
H -3.8150 0.2657 1.4608
H -2.4871 0.4896 -0.4439
H -1.1615 -1.6127 -2.2695
H -0.4346 1.1332 -1.6960
H -1.0089 0.4853 -3.0722
H 0.9154 -2.1686 -1.0972
H 1.1955 -1.1296 -2.4987
H 1.0987 -1.2149 1.2059
H 2.1962 0.4692 2.6464
H 3.2136 2.4905 1.6420
H 3.1513 2.8023 -0.8135
H 2.0759 1.1071 -2.2465

Vibrational wavenumbers, cm⁻¹: 26, 38, 69, 98, 110, 121, 187, 225, 260, 270, 306, 371, 390, 416, 443, 463, 498, 523, 586, 609, 629, 655, 717, 756, 773, 810, 855, 868, 881, 886, 928, 942, 970, 994, 1005, 1010, 1018, 1051, 1079, 1092, 1117, 1139, 1173, 1180, 1201, 1224, 1234, 1245, 1278, 1301, 1336, 1365, 1370, 1402, 1412, 1416, 1484, 1488, 1493, 1532, 1556, 1629, 1653, 1662, 1669, 1723, 3050, 3061, 3079, 3117, 3133, 3164, 3179, 3189, 3196, 3206, 3491, 3508, 3589, 3594, 3604
Zero-point energy: 6.780 eV
Entropy at 298.15 K (vibrations below 60 cm^-1 counted as 60): 484.6 J/(mol K)
Rotational constants (GHz): 0.999, 0.507, 0.412

## Nc1ccc([C@@H](N)C(=O)NC[C@@H]2CO2)cc1, C11H15N3O2

31
C11H15N3O2
N -1.4886 3.0216 4.1102
C -0.8010 2.2698 3.1536
C 0.1440 2.8726 2.3213
C 0.8714 2.1132 1.4172
C 0.6802 0.7367 1.3173
C 1.4553 -0.0590 0.2929
N 1.6524 -1.4365 0.7437
C 0.6862 -0.0287 -1.0307
O 0.7627 0.9278 -1.7852
N -0.0969 -1.1041 -1.2567
C -0.8550 -1.2338 -2.4802
C -0.0245 -1.8156 -3.5863
C -0.5955 -2.7544 -4.5466
O 0.2319 -3.2198 -3.4755
C -0.2682 0.1382 2.1441
C -0.9963 0.8920 3.0555
H -2.3701 2.6242 4.3891
H -1.5889 3.9944 3.8728
H 0.3125 3.9397 2.3891
H 1.5910 2.5970 0.7704
H 2.3889 0.4708 0.0879
H 2.3657 -1.8884 0.1858
H 1.9755 -1.4375 1.7024
H 0.0115 -1.8837 -0.6285
H -1.2041 -0.2424 -2.7657
H -1.7131 -1.8783 -2.2945
H 0.8394 -1.2297 -3.8786
H -0.1593 -2.8439 -5.5325
H -1.6410 -3.0245 -4.4626
H -0.4433 -0.9266 2.0742
H -1.7228 0.4087 3.6964

Vibrational wavenumbers, cm⁻¹: 20, 24, 33, 52, 77, 93, 154, 205, 219, 268, 272, 275, 288, 332, 367, 402, 414, 417, 468, 507, 543, 581, 614, 635, 647, 669, 719, 755, 791, 812, 832, 842, 857, 859, 889, 932, 951, 960, 977, 1010, 1033, 1085, 1103, 1104, 1114, 1145, 1157, 1161, 1175, 1188, 1199, 1230, 1272, 1283, 1305, 1312, 1330, 1347, 1355, 1372, 1384, 1461, 1464, 1472, 1535, 1554, 1561, 1634, 1653, 1658, 1675, 1741, 3035, 3066, 3112, 3123, 3153, 3171, 3172, 3191, 3195, 3208, 3500, 3566, 3587, 3607, 3668
Zero-point energy: 7.016 eV
Entropy at 298.15 K (vibrations below 60 cm^-1 counted as 60): 525.9 J/(mol K)
Rotational constants (GHz): 1.362, 0.215, 0.214

## Nc1ccc([C@@H](N)C(=O)NC[C@H]2CO2)cc1, C11H15N3O2

31
C11H15N3O2
N -1.5214 -4.4298 0.1253
C -1.0046 -3.2180 -0.3404
C 0.2542 -3.1664 -0.9421
C 0.7373 -1.9745 -1.4615
C -0.0181 -0.8057 -1.3995
C 0.5504 0.4927 -1.9256
N -0.5181 1.3582 -2.4226
C 1.3129 1.1636 -0.7806
O 2.4339 0.7958 -0.4708
N 0.6327 2.1421 -0.1425
C 1.1104 2.6956 1.1038
C 0.5610 1.9438 2.2803
C 0.2239 2.6295 3.5234
O -0.8024 2.2373 2.6059
C -1.2710 -0.8576 -0.7911
C -1.7623 -2.0484 -0.2727
H -0.8203 -5.1017 0.3894
H -2.2182 -4.3301 0.8446
H 0.8530 -4.0658 -1.0064
H 1.7208 -1.9477 -1.9110
H 1.3087 0.2546 -2.6755
H -1.1327 0.8255 -3.0243
H -0.1306 2.1105 -2.9766
H -0.3203 2.2895 -0.4358
H 0.8123 3.7412 1.1721
H 2.1971 2.6299 1.0955
H 0.8036 0.8875 2.3147
H 0.3830 3.6983 3.5963
H 0.2357 2.0825 4.4565
H -1.8698 0.0398 -0.7179
H -2.7411 -2.0719 0.1891

Vibrational wavenumbers, cm⁻¹: 16, 19, 31, 61, 71, 89, 167, 205, 221, 251, 280, 283, 291, 335, 371, 402, 415, 420, 471, 513, 521, 576, 632, 635, 650, 686, 706, 750, 791, 812, 831, 844, 856, 860, 885, 930, 950, 959, 977, 1017, 1033, 1086, 1102, 1104, 1115, 1146, 1155, 1160, 1171, 1185, 1199, 1228, 1271, 1284, 1305, 1309, 1329, 1347, 1355, 1368, 1381, 1461, 1467, 1472, 1535, 1553, 1561, 1634, 1652, 1657, 1675, 1744, 3036, 3066, 3112, 3125, 3148, 3172, 3172, 3192, 3196, 3208, 3503, 3566, 3591, 3598, 3668
Zero-point energy: 7.016 eV
Entropy at 298.15 K (vibrations below 60 cm^-1 counted as 60): 525.9 J/(mol K)
Rotational constants (GHz): 0.730, 0.322, 0.266

## Nc1ccc([C@@H](N)C(=O)NC[N+](=O)[O-])cc1, C9H12N4O3

28
C9H12N4O3
N -3.8104 0.9712 2.7043
C -2.9062 0.5640 1.7228
C -2.6698 -0.7928 1.4920
C -1.7324 -1.1933 0.5518
C -1.0046 -0.2578 -0.1804
C 0.0380 -0.7223 -1.1708
N 0.1743 0.2270 -2.2749
C 1.3754 -0.8721 -0.4496
O 1.6833 -1.8795 0.1500
N 2.1733 0.2417 -0.5025
C 3.5071 0.1489 -0.0791
N 4.4107 -0.4945 -1.1351
O 3.9312 -0.7838 -2.2152
O 5.5703 -0.6508 -0.7978
C -1.2338 1.0957 0.0594
C -2.1742 1.5037 0.9953
H -4.1936 1.8903 2.5606
H -4.5330 0.3009 2.9065
H -3.2252 -1.5347 2.0510
H -1.5601 -2.2487 0.3871
H -0.2206 -1.7341 -1.4912
H -0.7412 0.4631 -2.6346
H 0.6995 -0.1935 -3.0318
H 1.8997 0.9311 -1.1860
H 3.9559 1.1188 0.1059
H 3.6016 -0.4975 0.7864
H -0.6756 1.8396 -0.4920
H -2.3398 2.5594 1.1681

Vibrational wavenumbers, cm⁻¹: 24, 30, 34, 52, 63, 86, 156, 204, 230, 275, 284, 320, 337, 347, 372, 408, 416, 464, 501, 530, 560, 587, 621, 645, 666, 677, 696, 732, 760, 823, 833, 840, 864, 873, 892, 942, 961, 978, 1033, 1082, 1097, 1109, 1145, 1149, 1197, 1207, 1230, 1268, 1305, 1309, 1331, 1350, 1356, 1360, 1384, 1408, 1466, 1473, 1542, 1559, 1629, 1634, 1652, 1658, 1676, 1777, 3041, 3122, 3173, 3174, 3191, 3193, 3196, 3498, 3569, 3584, 3587, 3672
Zero-point energy: 6.042 eV
Entropy at 298.15 K (vibrations below 60 cm^-1 counted as 60): 521.1 J/(mol K)
Rotational constants (GHz): 1.436, 0.224, 0.221